Conformers of C[N@@]1C[C@]1(OCCCO)O[C@@](NN)(n1ccnn1)P(C)C (computed, gas phase, atoms numbered as in the SMILES, hydrogens last, from a machine-learned potential, ±0.1 kcal/mol):

conformer: shape, energy above the lowest (kcal/mol)
1: C3-C4-O5-C6 151°; C4-O5-C6-C7 98°; O5-C6-C7-C8 46°; C6-C7-C8-O9 -78°; C7-C8-O9-H33 58°; hydrogen bond O9-H···O5 2.13 Å; hydrogen bond N12-H···N2 2.25 Å, 0.00
2: C3-C4-O5-C6 -75°; C4-O5-C6-C7 175°; O5-C6-C7-C8 -60°; C6-C7-C8-O9 -58°; C7-C8-O9-H33 -70°, 0.18
3: C3-C4-O5-C6 146°; C4-O5-C6-C7 153°; O5-C6-C7-C8 63°; C6-C7-C8-O9 -179°; C7-C8-O9-H33 -58°, 2.10
4: C3-C4-O5-C6 -74°; C4-O5-C6-C7 -89°; O5-C6-C7-C8 -171°; C6-C7-C8-O9 -61°; C7-C8-O9-H33 -177°; hydrogen bond N12-H···N2 2.15 Å, 4.88
5: C3-C4-O5-C6 -76°; C4-O5-C6-C7 166°; O5-C6-C7-C8 55°; C6-C7-C8-O9 59°; C7-C8-O9-H33 -87°; hydrogen bond N12-H···N2 1.99 Å, 5.52